Deprotonation enthalpies of CC(OO)C(F)(F)F (computed, gas phase, 298.15 K, from a machine-learned potential, ±0.5 kcal/mol)

ion formed: atom, deprotonation enthalpy (kcal/mol)
CC(O[O-])C(F)(F)F: O, 359.7